Calculated positions (bohr), relaxed molecules. Atoms in the order of the SMILES, hydrogens last

## CC(=O)Cc1cccc(/C=C\F)c1

atom x y z
C1 2.082 2.547 -5.467
C2 -0.127 0.773 -5.200
O3 -0.230 -1.230 -6.300
C4 -2.211 1.593 -3.407
C5 -1.394 1.147 -0.710
C6 -1.063 3.141 0.971
C7 -0.269 2.672 3.436
C8 0.214 0.227 4.246
C9 -0.100 -1.807 2.578
C10 0.368 -4.447 3.258
C11 1.092 -5.433 5.457
F12 1.527 -4.046 7.535
C13 -0.902 -1.305 0.111
H14 1.456 4.265 -6.419
H15 3.575 1.658 -6.556
H16 2.777 3.092 -3.607
H17 -3.890 0.490 -3.850
H18 -2.625 3.593 -3.678
H19 -1.437 5.058 0.362
H20 -0.024 4.231 4.733
H21 0.829 -0.103 6.159
H22 0.098 -5.830 1.776
H23 1.393 -7.424 5.779
H24 -1.139 -2.858 -1.203

## Oc1cc([C@H]2CO2)[nH]n1

atom x y z
O1 -2.575 5.634 -1.980
C2 -1.887 3.264 -1.348
C3 0.621 2.397 -1.141
C4 0.344 -0.100 -0.451
C5 2.192 -2.097 0.127
C6 2.208 -3.353 2.597
O7 1.122 -4.560 0.435
N8 -2.156 -0.553 -0.280
N9 -3.578 1.497 -0.855
H10 -4.393 5.669 -2.005
H11 2.336 3.439 -1.434
H12 3.933 -2.047 -0.946
H13 0.863 -2.741 4.010
H14 3.938 -4.205 3.278
H15 -2.968 -2.244 -0.007

## CS/C=C/OC(F)(F)F

atom x y z
C1 3.750 -2.464 -2.924
S2 1.924 -3.610 -0.283
C3 0.302 -0.834 0.504
C4 -2.209 -0.889 0.646
O5 -3.810 1.012 1.452
C6 -2.844 3.235 2.245
F7 -1.321 2.971 4.231
F8 -4.759 4.684 2.906
F9 -1.539 4.414 0.443
H10 2.521 -1.899 -4.468
H11 4.938 -0.890 -2.350
H12 4.946 -4.019 -3.534
H13 1.405 0.816 0.985
H14 -3.307 -2.529 0.148